**Calculated bond dissociation enthalpy by substituent (isolated molecules, 298.15 K, ±1.9 kJ/mol)**

| substituent | molecule | product | bond dissociation enthalpy (kJ/mol) |
| --- | --- | --- | --- |
| methoxycarbonyl | COC(=O)CCCCC#N | [CH2]C(=O)OC + [CH2]CCC#N | 363.5 |
| chloro | N#CCCCCCl | [CH2]CCC#N + [CH2]Cl | 372.9 |
| tert-butyl | CC(C)(C)CCCCC#N | [CH2]C(C)(C)C + [CH2]CCC#N | 373.9 |
| H | CCCCC#N | [CH3] + [CH2]CCC#N | 376.4 |
| fluoro | N#CCCCCF | [CH2]CCC#N + [CH2]F | 386.6 |

| substituent | molecule | product | bond dissociation enthalpy (kJ/mol) |
| --- | --- | --- | --- |
| 2-oxopropyl | COCCCCCC(C)=O | COCC[CH]CCC(C)=O + [H] | 407.3 |
| chloro | COCCCCCl | COCC[CH]CCl + [H] | 411.4 |
| ethyl | CCCCCCOC | CCC[CH]CCOC + [H] | 411.9 |
| H | CCCCOC | C[CH]CCOC + [H] | 413.5 |
| chloromethyl | COCCCCCCl | COCC[CH]CCCl + [H] | 416.0 |